Conformers (calculated, isolated molecules, atoms numbered as in the SMILES, hydrogens last, ±0.1 kcal/mol)

O=[N+]([O-])c1ccc(C[C@@H](CO)c2ccco2)cc1

conformer	shape	energy above the lowest (kcal/mol)
1	O1-N2-C4-C5 1°; C6-C7-C8-C9 -88°; C7-C8-C9-C10 176°; C8-C9-C10-O11 56°; C9-C10-O11-H26 56°	0.00
2	O1-N2-C4-C5 -1°; C6-C7-C8-C9 89°; C7-C8-C9-C10 176°; C8-C9-C10-O11 56°; C9-C10-O11-H26 57°	0.00
3	O1-N2-C4-C5 -1°; C6-C7-C8-C9 86°; C7-C8-C9-C10 59°; C8-C9-C10-O11 52°; C9-C10-O11-H26 58°	0.06
4	O1-N2-C4-C5 -180°; C6-C7-C8-C9 90°; C7-C8-C9-C10 176°; C8-C9-C10-O11 -61°; C9-C10-O11-H26 -180°	0.30
5	O1-N2-C4-C5 180°; C6-C7-C8-C9 94°; C7-C8-C9-C10 -61°; C8-C9-C10-O11 -55°; C9-C10-O11-H26 -72°	0.45

OC[C@@H](Br)CCCl

conformer	shape	energy above the lowest (kcal/mol)
1	H8-O1-C2-C3 64°; O1-C2-C3-Br4 -65°; C2-C3-C5-C6 177°; C3-C5-C6-Cl7 -61°	0.00
2	H8-O1-C2-C3 64°; O1-C2-C3-Br4 -68°; C2-C3-C5-C6 55°; C3-C5-C6-Cl7 58°	0.56
3	H8-O1-C2-C3 -61°; O1-C2-C3-Br4 62°; C2-C3-C5-C6 175°; C3-C5-C6-Cl7 -177°	1.17
4	H8-O1-C2-C3 64°; O1-C2-C3-Br4 -65°; C2-C3-C5-C6 176°; C3-C5-C6-Cl7 -176°	1.45
5	H8-O1-C2-C3 63°; O1-C2-C3-Br4 -59°; C2-C3-C5-C6 -59°; C3-C5-C6-Cl7 -176°	2.13

OC[C@@H](Br)Cc1ccco1

conformer	shape	energy above the lowest (kcal/mol)
1	H11-O1-C2-C3 63°; O1-C2-C3-Br4 -64°; C2-C3-C5-C6 65°; C3-C5-C6-C7 -106°	0.00
2	H11-O1-C2-C3 83°; O1-C2-C3-Br4 -179°; C2-C3-C5-C6 -48°; C3-C5-C6-C7 -96°	0.17
3	H11-O1-C2-C3 63°; O1-C2-C3-Br4 -64°; C2-C3-C5-C6 177°; C3-C5-C6-C7 120°	0.55
4	H11-O1-C2-C3 -59°; O1-C2-C3-Br4 62°; C2-C3-C5-C6 66°; C3-C5-C6-C7 -117°	0.56
5	H11-O1-C2-C3 -79°; O1-C2-C3-Br4 -72°; C2-C3-C5-C6 55°; C3-C5-C6-C7 97°	1.59

OC[C@@H](CBr)C1CCC1

conformer	shape	energy above the lowest (kcal/mol)
1	H10-O1-C2-C3 170°; O1-C2-C3-C4 -60°; C2-C3-C4-Br5 -66°; C2-C3-C6-C7 64°	0.00
2	H10-O1-C2-C3 -75°; O1-C2-C3-C4 -60°; C2-C3-C4-Br5 -69°; C2-C3-C6-C7 63°	0.74
3	H10-O1-C2-C3 -58°; O1-C2-C3-C4 83°; C2-C3-C4-Br5 -65°; C2-C3-C6-C7 67°	1.13
4	H10-O1-C2-C3 174°; O1-C2-C3-C4 165°; C2-C3-C4-Br5 63°; C2-C3-C6-C7 175°	1.50
5	H10-O1-C2-C3 -169°; O1-C2-C3-C4 176°; C2-C3-C4-Br5 -66°; C2-C3-C6-C7 71°	1.68

OC[C@@H](CBr)OC(F)(F)F

conformer	shape	energy above the lowest (kcal/mol)
1	H11-O1-C2-C3 -65°; O1-C2-C3-C4 -58°; C2-C3-C4-Br5 -71°; C2-C3-O6-C7 134°; C3-O6-C7-F8 178°	0.00
2	H11-O1-C2-C3 66°; O1-C2-C3-C4 171°; C2-C3-C4-Br5 59°; C2-C3-O6-C7 140°; C3-O6-C7-F8 177°	1.25
3	H11-O1-C2-C3 -168°; O1-C2-C3-C4 58°; C2-C3-C4-Br5 59°; C2-C3-O6-C7 134°; C3-O6-C7-F8 178°	1.55
4	H11-O1-C2-C3 175°; O1-C2-C3-C4 170°; C2-C3-C4-Br5 -72°; C2-C3-O6-C7 136°; C3-O6-C7-F8 58°	2.34